# Conformers (calculated, gas phase, atoms numbered as in the SMILES, hydrogens last, machine-learned potential, ±0.1 kcal/mol)

## C#C/C(=C/C(=O)O)c1cc(CC(=O)[C@@H]2CC[C@@H](B(O)O)C2)[nH]n1

conformer  shape                                                                                                                                                             energy above the lowest (kcal/mol)
1          C3-C4-C5-O6 39°; C4-C5-O7-H26 173°; C2-C3-C8-C9 132°; C9-C10-C11-C12 90°; C10-C11-C12-O13 117°; hydrogen bond O7-H···O20 1.92 Å; hydrogen bond O20-H···O6 1.86 Å  0.00
2          C3-C4-C5-O6 54°; C4-C5-O7-H26 176°; C2-C3-C8-C9 79°; C9-C10-C11-C12 131°; C10-C11-C12-O13 74°; hydrogen bond O7-H···O20 1.90 Å; hydrogen bond N22-H···O13 2.29 Å  4.56
3          C3-C4-C5-O6 -41°; C4-C5-O7-H26 178°; C2-C3-C8-C9 -42°; C9-C10-C11-C12 135°; C10-C11-C12-O13 55°; hydrogen bond N22-H···O13 2.26 Å                                 8.55
4          C3-C4-C5-O6 130°; C4-C5-O7-H26 179°; C2-C3-C8-C9 -31°; C9-C10-C11-C12 77°; C10-C11-C12-O13 -125°                                                                  9.90
5          C3-C4-C5-O6 144°; C4-C5-O7-H26 4°; C2-C3-C8-C9 135°; C9-C10-C11-C12 131°; C10-C11-C12-O13 63°                                                                     10.84

## C#C/C(=C/C(=O)O)c1cc(CC(=O)[C@@H]2CC[C@H](B(O)O)C2)[nH]n1

conformer  shape                                                                                                                              energy above the lowest (kcal/mol)
1          C3-C4-C5-O6 32°; C4-C5-O7-H26 -178°; C2-C3-C8-C9 54°; C9-C10-C11-C12 110°; C10-C11-C12-O13 123°; hydrogen bond O20-H···O6 1.86 Å   0.00
2          C3-C4-C5-O6 -130°; C4-C5-O7-H26 -179°; C2-C3-C8-C9 34°; C9-C10-C11-C12 120°; C10-C11-C12-O13 91°                                   2.82
3          C3-C4-C5-O6 133°; C4-C5-O7-H26 179°; C2-C3-C8-C9 -33°; C9-C10-C11-C12 125°; C10-C11-C12-O13 67°                                    4.33
4          C3-C4-C5-O6 50°; C4-C5-O7-H26 -178°; C2-C3-C8-C9 34°; C9-C10-C11-C12 -171°; C10-C11-C12-O13 -6°; hydrogen bond N22-H···O13 2.05 Å  8.63
5          C3-C4-C5-O6 -38°; C4-C5-O7-H26 178°; C2-C3-C8-C9 -42°; C9-C10-C11-C12 135°; C10-C11-C12-O13 58°; hydrogen bond N22-H···O13 2.27 Å  8.73

## CC(=O)O[C@@H](O)C(=O)OCS(C)(=O)=O

conformer  shape                                                                                                                       energy above the lowest (kcal/mol)
1          C1-C2-O4-C5 177°; C2-O4-C5-O6 148°; O4-C5-O6-H19 79°; O4-C5-C7-O8 -89°; C5-C7-O9-C10 -161°                                  0.00
2          C1-C2-O4-C5 -180°; C2-O4-C5-O6 -68°; O4-C5-O6-H19 80°; O4-C5-C7-O8 36°; C5-C7-O9-C10 -177°                                  0.44
3          C1-C2-O4-C5 -177°; C2-O4-C5-O6 -67°; O4-C5-O6-H19 72°; O4-C5-C7-O8 36°; C5-C7-O9-C10 -169°; hydrogen bond O6-H···O3 2.17 Å  1.83
4          C1-C2-O4-C5 -178°; C2-O4-C5-O6 -68°; O4-C5-O6-H19 76°; O4-C5-C7-O8 37°; C5-C7-O9-C10 -177°; hydrogen bond O6-H···O3 2.23 Å  2.04
5          C1-C2-O4-C5 -179°; C2-O4-C5-O6 -69°; O4-C5-O6-H19 78°; O4-C5-C7-O8 41°; C5-C7-O9-C10 176°; hydrogen bond O6-H···O3 2.28 Å   2.30

## C=C(CO/C=C/Br)[N+](=O)[O-]

conformer  shape                                                                  energy above the lowest (kcal/mol)
1          C1-C2-C3-O4 0°; C2-C3-O4-C5 -179°; C3-O4-C5-C6 -1°; C1-C2-N8-O9 -179°  0.00
2          C1-C2-C3-O4 -3°; C2-C3-O4-C5 -83°; C3-O4-C5-C6 7°; C1-C2-N8-O9 179°    0.86
3          C1-C2-C3-O4 110°; C2-C3-O4-C5 177°; C3-O4-C5-C6 2°; C1-C2-N8-O9 166°   1.42
4          C1-C2-C3-O4 3°; C2-C3-O4-C5 79°; C3-O4-C5-C6 -165°; C1-C2-N8-O9 -3°    1.57
5          C1-C2-C3-O4 -1°; C2-C3-O4-C5 -180°; C3-O4-C5-C6 -172°; C1-C2-N8-O9 0°  2.02

## N#Cc1ccnc(OC(=O)C2CC2)c1SC[N+](=O)[O-]

conformer  shape                                                                                                energy above the lowest (kcal/mol)
1          N6-C7-O8-C9 -113°; C7-O8-C9-O10 1°; O8-C9-C11-C12 -150°; C7-C14-S15-C16 112°; C14-S15-C16-N17 -71°   0.00
2          N6-C7-O8-C9 109°; C7-O8-C9-O10 -5°; O8-C9-C11-C12 150°; C7-C14-S15-C16 -93°; C14-S15-C16-N17 70°     0.20
3          N6-C7-O8-C9 103°; C7-O8-C9-O10 1°; O8-C9-C11-C12 151°; C7-C14-S15-C16 119°; C14-S15-C16-N17 -93°     0.51
4          N6-C7-O8-C9 100°; C7-O8-C9-O10 -2°; O8-C9-C11-C12 -140°; C7-C14-S15-C16 124°; C14-S15-C16-N17 -75°   0.54
5          N6-C7-O8-C9 -100°; C7-O8-C9-O10 -1°; O8-C9-C11-C12 -144°; C7-C14-S15-C16 -94°; C14-S15-C16-N17 -76°  0.69

## CCC1CCN(SC)CC1

conformer  shape                                                                         energy above the lowest (kcal/mol)
1          C1-C2-C3-C4 63°; C5-N6-S7-C8 -66°; C2 on C3 equatorial; S7 on N6 equatorial   0.00
2          C1-C2-C3-C4 -62°; C5-N6-S7-C8 -66°; C2 on C3 equatorial; S7 on N6 equatorial  0.95
3          C1-C2-C3-C4 175°; C5-N6-S7-C8 123°; C2 on C3 equatorial; S7 on N6 equatorial  1.16
4          C1-C2-C3-C4 63°; C5-N6-S7-C8 -114°; C2 on C3 equatorial; S7 on N6 axial       1.77
5          C1-C2-C3-C4 -62°; C5-N6-S7-C8 123°; C2 on C3 equatorial; S7 on N6 equatorial  2.11